# Computed isomers of C9H16N2O3 (isolated molecules, 298.15 K, from a machine-learned potential, ±0.2 kcal/mol)

| isomer | enthalpy above the lowest of these (kcal/mol) |
| --- | --- |
| CC(=O)N[C@H]1CC[C@@](C)([N+](=O)[O-])[C@H]1C | 0.0 |
| CC(=O)N[C@H]1CC[C@](C)([N+](=O)[O-])[C@@H]1C | 0.3 |
| CC(=O)N[C@H]1CC[C@@](C)([N+](=O)[O-])[C@@H]1C | 0.6 |
| CC(=O)N[C@H]1CC[C@](C)([N+](=O)[O-])[C@H]1C | 2.6 |